Torsional profiles (computed, isolated molecules, the rest relaxed at each angle, atoms numbered as in the SMILES, hydrogens last, ±0.1 kcal/mol)

N#Cc1ncccc1C(F)F

C7-C8-C9-F10 angle (degrees)  torsional energy (kcal/mol)
0                             0.6
30                            0.1
60                            0.0
90                            0.1
120                           0.7
150                           2.6
180                           3.9
210                           2.6
240                           0.7
270                           0.1
300                           0.0
330                           0.1

CC(C)(C)/C=N/O

C1-C2-C5-N6 angle (degrees)  torsional energy (kcal/mol)
0                            0.0
30                           0.8
60                           1.8
90                           0.9
120                          0.0
150                          0.8
180                          1.8
210                          0.8
240                          0.0
270                          0.9
300                          1.8
330                          0.8

Fc1ccc(-c2ccccn2)cc1

C4-C5-C6-C7 angle (degrees)  torsional energy (kcal/mol)
0                            0.2
30                           0.0
60                           1.9
90                           4.0
120                          1.9
150                          0.0
180                          0.2
210                          0.0
240                          1.9
270                          4.0
300                          1.9
330                          0.0